Bonds broken and formed (computed, isolated molecules, 298.15 K, bond dissociation enthalpies in kcal/mol, ±0.6 kcal/mol):

CSC1CCCC(S(C)(=O)=O)O1 + ammonia, N → CS(=O)(=O)C1CCCC(N)O1 + methanethiol, CS
Broken: C-S in CSC1CCCC(S(C)(=O)=O)O1 72.5, N-H in ammonia, N 107.2
Formed: C-N in CS(=O)(=O)C1CCCC(N)O1 91.4, S-H in methanethiol, CS 86.1
ΔH = 179.7 - 177.5 = 2.2 kcal/mol